Bond strengths (computed, isolated molecules, 298.15 K, ±0.6 kcal/mol)

CS(=O)(=O)c1cccc(C(=O)CC(N)=O)c1

bond: radicals formed; bond dissociation enthalpy (kcal/mol)
C-S: [CH3] + NC(=O)CC(=O)c1cccc([S](=O)=O)c1; 72.9
C-C: [CH2]C(=O)c1cccc(S(C)(=O)=O)c1 + N[C]=O; 82.3
C-S: C[S](=O)=O + NC(=O)CC(=O)c1c[c]ccc1; 82.7
C-C: CS(=O)(=O)c1cccc([C]=O)c1 + [CH2]C(N)=O; 82.8
C-H: CS(=O)(=O)c1cccc(C(=O)[CH]C(N)=O)c1 + [H]; 92.3
C-C: CS(=O)(=O)c1c[c]ccc1 + NC(=O)C[C]=O; 99.5
C-N: CS(=O)(=O)c1cccc(C(=O)C[C]=O)c1 + [NH2]; 101.2
C-H: [CH2]S(=O)(=O)c1cccc(C(=O)CC(N)=O)c1 + [H]; 104.5
C-H: CS(=O)(=O)c1[c]c(C(=O)CC(N)=O)ccc1 + [H]; 113.3
C-H: CS(=O)(=O)c1c[c]cc(C(=O)CC(N)=O)c1 + [H]; 113.3
C-H: CS(=O)(=O)c1cc[c]c(C(=O)CC(N)=O)c1 + [H]; 113.5
N-H: CS(=O)(=O)c1cccc(C(=O)CC([NH])=O)c1 + [H]; 115.2
C-H: CS(=O)(=O)c1[c]ccc(C(=O)CC(N)=O)c1 + [H]; 115.5

CS(=O)(=O)c1cccc(C(=O)CC=O)c1

C-S: [CH3] + O=CCC(=O)c1cccc([S](=O)=O)c1; 72.8
C-C: [CH2]C(=O)c1cccc(S(C)(=O)=O)c1 + [CH]=O; 76.1
C-C: CS(=O)(=O)c1cccc([C]=O)c1 + [CH2]C=O; 76.7
C-S: C[S](=O)=O + O=CCC(=O)c1c[c]ccc1; 82.5
C-H: CS(=O)(=O)c1cccc(C(=O)C[C]=O)c1 + [H]; 89.4
C-H: CS(=O)(=O)c1cccc(C(=O)[CH]C=O)c1 + [H]; 90.5
C-C: CS(=O)(=O)c1c[c]ccc1 + O=[C]CC=O; 98.7
C-H: [CH2]S(=O)(=O)c1cccc(C(=O)CC=O)c1 + [H]; 104.5
C-H: CS(=O)(=O)c1[c]c(C(=O)CC=O)ccc1 + [H]; 113.1
C-H: CS(=O)(=O)c1c[c]cc(C(=O)CC=O)c1 + [H]; 113.4
C-H: CS(=O)(=O)c1cc[c]c(C(=O)CC=O)c1 + [H]; 113.6
C-H: CS(=O)(=O)c1[c]ccc(C(=O)CC=O)c1 + [H]; 114.9

CS(=O)(=O)c1cccc(C(=O)CCN)c1

C-S: [CH3] + NCCC(=O)c1cccc([S](=O)=O)c1; 71.9
C-C: [CH2]C(=O)c1cccc(S(C)(=O)=O)c1 + [CH2]N; 78.1
C-S: C[S](=O)=O + NCCC(=O)c1c[c]ccc1; 82.4
C-N: [CH2]CC(=O)c1cccc(S(C)(=O)=O)c1 + [NH2]; 86.8
C-C: CS(=O)(=O)c1cccc([C]=O)c1 + [CH2]CN; 87.0
C-H: CS(=O)(=O)c1cccc(C(=O)C[CH]N)c1 + [H]; 92.3
C-H: CS(=O)(=O)c1cccc(C(=O)[CH]CN)c1 + [H]; 93.4
C-C: CS(=O)(=O)c1c[c]ccc1 + NCC[C]=O; 98.4
N-H: CS(=O)(=O)c1cccc(C(=O)CC[NH])c1 + [H]; 100.8
C-H: [CH2]S(=O)(=O)c1cccc(C(=O)CCN)c1 + [H]; 104.1
C-H: CS(=O)(=O)c1cc[c]c(C(=O)CCN)c1 + [H]; 112.6
C-H: CS(=O)(=O)c1c[c]cc(C(=O)CCN)c1 + [H]; 113.0
C-H: CS(=O)(=O)c1[c]c(C(=O)CCN)ccc1 + [H]; 113.3
C-H: CS(=O)(=O)c1[c]ccc(C(=O)CCN)c1 + [H]; 114.5

CS(=O)(=O)c1cccc(C(=O)CCO)c1

C-S: [CH3] + O=C(CCO)c1cccc([S](=O)=O)c1; 72.1
C-S: C[S](=O)=O + O=C(CCO)c1c[c]ccc1; 82.4
C-C: [CH2]C(=O)c1cccc(S(C)(=O)=O)c1 + [CH2]O; 83.2
C-C: CS(=O)(=O)c1cccc([C]=O)c1 + [CH2]CO; 87.8
C-H: CS(=O)(=O)c1cccc(C(=O)[CH]CO)c1 + [H]; 93.7
C-H: CS(=O)(=O)c1cccc(C(=O)C[CH]O)c1 + [H]; 95.3
C-O: [CH2]CC(=O)c1cccc(S(C)(=O)=O)c1 + [OH]; 96.2
C-C: CS(=O)(=O)c1c[c]ccc1 + O=[C]CCO; 99.1
C-H: [CH2]S(=O)(=O)c1cccc(C(=O)CCO)c1 + [H]; 104.3
O-H: CS(=O)(=O)c1cccc(C(=O)CC[O])c1 + [H]; 107.7
C-H: CS(=O)(=O)c1cc[c]c(C(=O)CCO)c1 + [H]; 113.0
C-H: CS(=O)(=O)c1c[c]cc(C(=O)CCO)c1 + [H]; 113.3
C-H: CS(=O)(=O)c1[c]c(C(=O)CCO)ccc1 + [H]; 113.6
C-H: CS(=O)(=O)c1[c]ccc(C(=O)CCO)c1 + [H]; 114.6